Electron affinities of radicals (computed, gas phase, 298.15 K, machine-learned potential, ±0.5 kcal/mol):

radical                              anion                                 electron affinity (kcal/mol)
C#CN1CCN([O])CC1                     C#CN1CCN([O-])CC1                     21.0
COC(=O)[CH]NC(=O)NCc1ccccc1          COC(=O)[CH-]NC(=O)NCc1ccccc1          41.8
[C]#CN1CCN(O)CC1                     [C-]#CN1CCN(O)CC1                     48.6
CCC=C(O)[CH]C=O                      CCC=C(O)[CH-]C=O                      49.0
CCC=C([O])CC=O                       CCC=C([O-])CC=O                       49.8
CC(=O)[CH]C#CCCO                     CC(=O)[CH-]C#CCCO                     52.4
[CH2]C(=O)CC#CCCO                    [CH2-]C(=O)CC#CCCO                    55.4
CC(=O)CC#CCC[O]                      CC(=O)CC#CCC[O-]                      55.8
COC(=O)CNC(=O)[N]Cc1ccccc1           COC(=O)CNC(=O)[N-]Cc1ccccc1           63.9
COC(=O)C[N]C(=O)NCc1ccccc1           COC(=O)C[N-]C(=O)NCc1ccccc1           64.7
[CH2]C(=O)Oc1nc2ccc(C(=O)O)cc2[nH]1  [CH2-]C(=O)Oc1nc2ccc(C(=O)O)cc2[nH]1  70.3
CC(=O)Oc1nc2ccc(C([O])=O)cc2[nH]1    CC(=O)Oc1nc2ccc(C(=O)[O-])cc2[nH]1    82.9
CC(=O)OC1=Nc2ccc(C(=O)O)cc2[N]1      CC(=O)Oc1nc2ccc(C(=O)O)cc2[n-]1       89.0